Enthalpies of isomers, calculated (gas phase, 298.15 K)

C11H18N6 (±0.03 eV)

isomer: ΔH relative to the lowest isomer listed (eV)
NN[C@]12CCCN[C@H]1CCc1nnccc1N2: 0.017
Cc1ccn([C@H](CCc2nn[nH]n2)N(C)C)c1: 0.000

C3H3F2N3 (±0.008 eV)

[N-]=[N+]=N/C=C\C(F)F: 0.012
[N-]=[N+]=N/C=C/C(F)F: 0.000

C11H11NO2 (±0.01 eV)

C=Cc1cccc(/C=C/C[N+](=O)[O-])c1: 0.000
C=Cc1cccc(/C=C\C[N+](=O)[O-])c1: 0.022